**Bond strengths (calculated, gas phase, 298.15 K, machine-learned potential, ±0.5 kcal/mol)**

**ONc1ccc(O)nc1**

bond	radicals formed	bond dissociation enthalpy (kcal/mol)
N-O	hydroxyl radical ([OH]) + [NH]c1ccc(O)nc1	47.7
C-N	[NH]O + Oc1cc[c]cn1	84.2
C-O	ONc1cc[c]nc1 + hydroxyl radical ([OH])	114.5
O-H	[O]Nc1ccc(O)nc1 + hydrogen atom ([H])	71.3
N-H	O[N]c1ccc(O)nc1 + hydrogen atom ([H])	72.5
C-H	ONc1[c]cc(O)nc1 + hydrogen atom ([H])	113.2
C-H	ONc1c[c]c(O)nc1 + hydrogen atom ([H])	114.7
O-H	[O]c1ccc(NO)cn1 + hydrogen atom ([H])	90.3
C-H	ONc1[c]nc(O)cc1 + hydrogen atom ([H])	108.0

**CSC(O)C(=O)OCCO**

bond	radicals formed	bond dissociation enthalpy (kcal/mol)
C-S	methyl radical ([CH3]) + O=C(OCCO)C(O)[S]	75.3
C-S	C[S] + O=C([CH]O)OCCO	58.0
C-O	CS[CH]C(=O)OCCO + hydroxyl radical ([OH])	81.3
C-C	CS[CH]O + O=[C]OCCO	86.0
C-O	CSC(O)[C]=O + [O]CCO	101.3
C-O	CSC(O)C([O])=O + [CH2]CO	87.5
C-C	[CH2]OC(=O)C(O)SC + [CH2]O	87.8
C-O	[CH2]COC(=O)C(O)SC + hydroxyl radical ([OH])	95.4
C-H	[CH2]SC(O)C(=O)OCCO + hydrogen atom ([H])	94.4
C-H	CS[C](O)C(=O)OCCO + hydrogen atom ([H])	81.0
O-H	CSC([O])C(=O)OCCO + hydrogen atom ([H])	105.1
C-H	CSC(O)C(=O)O[CH]CO + hydrogen atom ([H])	99.8
C-H	CSC(O)C(=O)OC[CH]O + hydrogen atom ([H])	92.2
O-H	CSC(O)C(=O)OCC[O] + hydrogen atom ([H])	106.7

**NC=CB(O)O**

bond	radicals formed	bond dissociation enthalpy (kcal/mol)
C-N	amino radical ([NH2]) + [CH]=CB(O)O	105.5
C-B	[CH]=CN + O[B]O	122.8
B-O	NC=C[B]O + hydroxyl radical ([OH])	147.9
N-H	[NH]C=CB(O)O + hydrogen atom ([H])	92.5
C-H	N[C]=CB(O)O + hydrogen atom ([H])	107.7
C-H	NC=[C]B(O)O + hydrogen atom ([H])	110.8
O-H	NC=CB([O])O + hydrogen atom ([H])	115.7